**Bond lengths and angles (computed, gas phase, atoms numbered as in the SMILES, hydrogens last)**

**CS(=O)(=O)c1c(OC(F)(F)F)ccnc1C(=O)O**

| bond | length (Å) |
| --- | --- |
| C1-S2 | 1.759 |
| S2=O3 | 1.431 |
| S2=O4 | 1.427 |
| S2-C5 | 1.787 |
| C5:C6 | 1.397 |
| C6-O7 | 1.368 |
| O7-C8 | 1.358 |
| C8-F9 | 1.327 |
| C8-F10 | 1.312 |
| C8-F11 | 1.333 |
| C6:C12 | 1.388 |
| C12:C13 | 1.386 |
| C13:N14 | 1.333 |
| N14:C15 | 1.331 |
| C15-C16 | 1.507 |
| C16=O17 | 1.203 |
| C16-O18 | 1.329 |
| C15:C5 | 1.398 |

| angle | value (degrees) |
| --- | --- |
| C1-S2-O3 | 108.9 |
| C1-S2-O4 | 109.4 |
| C1-S2-C5 | 103.1 |
| O3-S2-O4 | 119.8 |
| O3-S2-C5 | 105.8 |
| O4-S2-C5 | 108.6 |
| S2-C5-C6 | 122.7 |
| S2-C5-C15 | 119.9 |
| C6-C5-C15 | 117.3 |
| C5-C6-O7 | 116.3 |
| C5-C6-C12 | 119.3 |
| O7-C6-C12 | 124.4 |
| C6-O7-C8 | 120.7 |
| O7-C8-F9 | 112.2 |

**CS(=O)(=O)c1c(Oc2nnno2)nnc(CCOCN)c1Br**

| bond | length (Å) |
| --- | --- |
| C1-S2 | 1.762 |
| S2=O3 | 1.425 |
| S2=O4 | 1.429 |
| S2-C5 | 1.806 |
| C5:C6 | 1.403 |
| C6-O7 | 1.390 |
| O7-C8 | 1.323 |
| C8:N9 | 1.296 |
| N9:N10 | 1.371 |
| N10:N11 | 1.245 |
| N11:O12 | 1.450 |
| C6:N13 | 1.305 |
| N13:N14 | 1.330 |
| N14:C15 | 1.329 |
| C15-C16 | 1.500 |
| C16-C17 | 1.521 |
| C17-O18 | 1.409 |
| O18-C19 | 1.429 |
| C19-N20 | 1.419 |
| C15:C21 | 1.417 |
| C21-Br22 | 1.872 |
| C21:C5 | 1.386 |
| O12:C8 | 1.308 |

| angle | value (degrees) |
| --- | --- |
| C1-S2-O3 | 108.2 |
| C1-S2-O4 | 109.2 |
| C1-S2-C5 | 102.0 |
| O3-S2-O4 | 120.1 |
| O3-S2-C5 | 109.6 |
| O4-S2-C5 | 106.2 |
| S2-C5-C6 | 118.0 |
| S2-C5-C21 | 127.1 |
| C6-C5-C21 | 114.9 |
| C5-C6-O7 | 119.1 |
| C5-C6-N13 | 126.1 |
| O7-C6-N13 | 114.6 |
| C6-O7-C8 | 114.7 |
| O7-C8-N9 | 128.2 |

**CS(=O)(=O)c1c([N+](=O)[O-])cc(CN)c(C(F)F)c1S**

| bond | length (Å) |
| --- | --- |
| C1-S2 | 1.759 |
| S2=O3 | 1.426 |
| S2=O4 | 1.438 |
| S2-C5 | 1.791 |
| C5:C6 | 1.395 |
| C6-N7 | 1.474 |
| N7=O8 | 1.214 |
| N7-O9 | 1.223 |
| C6:C10 | 1.377 |
| C10:C11 | 1.388 |
| C11-C12 | 1.517 |
| C12-N13 | 1.458 |
| C11:C14 | 1.401 |
| C14-C15 | 1.507 |
| C15-F16 | 1.361 |
| C15-F17 | 1.362 |
| C14:C18 | 1.410 |
| C18-S19 | 1.772 |
| C18:C5 | 1.412 |

| angle | value (degrees) |
| --- | --- |
| C1-S2-O3 | 109.9 |
| C1-S2-O4 | 108.2 |
| C1-S2-C5 | 103.4 |
| O3-S2-O4 | 118.2 |
| O3-S2-C5 | 107.3 |
| O4-S2-C5 | 108.9 |
| S2-C5-C6 | 118.1 |
| S2-C5-C18 | 124.3 |
| C6-C5-C18 | 117.5 |
| C5-C6-N7 | 122.4 |
| C5-C6-C10 | 123.2 |
| N7-C6-C10 | 114.1 |
| C6-N7-O8 | 117.6 |
| C6-N7-O9 | 115.8 |

**CS(=O)(=O)c1c([N+](=O)[O-])nnn1C/C(Cl)=C/[C@H]1CCCNC1**

| bond | length (Å) |
| --- | --- |
| C1-S2 | 1.758 |
| S2=O3 | 1.424 |
| S2=O4 | 1.433 |
| S2-C5 | 1.784 |
| C5:C6 | 1.382 |
| C6-N7 | 1.443 |
| N7=O8 | 1.213 |
| N7-O9 | 1.228 |
| C6:N10 | 1.342 |
| N10:N11 | 1.299 |
| N11:N12 | 1.343 |
| N12-C13 | 1.467 |
| C13-C14 | 1.497 |
| C14-Cl15 | 1.735 |
| C14=C16 | 1.332 |
| C16-C17 | 1.491 |
| C17-C18 | 1.531 |
| C18-C19 | 1.525 |
| C19-C20 | 1.520 |
| C20-N21 | 1.457 |
| N21-C22 | 1.455 |
| N12:C5 | 1.357 |
| C22-C17 | 1.532 |

| angle | value (degrees) |
| --- | --- |
| C1-S2-O3 | 110.3 |
| C1-S2-O4 | 106.8 |
| C1-S2-C5 | 104.6 |
| O3-S2-O4 | 120.3 |
| O3-S2-C5 | 108.6 |
| O4-S2-C5 | 105.1 |
| S2-C5-C6 | 134.9 |
| S2-C5-N12 | 122.6 |
| C6-C5-N12 | 102.4 |
| C5-C6-N7 | 129.1 |
| C5-C6-N10 | 110.5 |
| N7-C6-N10 | 120.3 |
| C6-N7-O8 | 117.9 |
| C6-N7-O9 | 116.0 |

**CS(=O)(=O)c1c([N+](=O)[O-])nnn1C/C(Cl)=C\[C@H]1CCCNC1**

| bond | length (Å) |
| --- | --- |
| C1-S2 | 1.755 |
| S2=O3 | 1.431 |
| S2=O4 | 1.424 |
| S2-C5 | 1.778 |
| C5:C6 | 1.380 |
| C6-N7 | 1.445 |
| N7=O8 | 1.226 |
| N7-O9 | 1.214 |
| C6:N10 | 1.340 |
| N10:N11 | 1.304 |
| N11:N12 | 1.340 |
| N12-C13 | 1.467 |
| C13-C14 | 1.495 |
| C14-Cl15 | 1.744 |
| C14=C16 | 1.332 |
| C16-C17 | 1.495 |
| C17-C18 | 1.534 |
| C18-C19 | 1.525 |
| C19-C20 | 1.520 |
| C20-N21 | 1.459 |
| N21-C22 | 1.454 |
| N12:C5 | 1.356 |
| C22-C17 | 1.529 |

| angle | value (degrees) |
| --- | --- |
| C1-S2-O3 | 108.8 |
| C1-S2-O4 | 109.8 |
| C1-S2-C5 | 103.6 |
| O3-S2-O4 | 120.4 |
| O3-S2-C5 | 106.7 |
| O4-S2-C5 | 106.1 |
| S2-C5-C6 | 130.5 |
| S2-C5-N12 | 126.5 |
| C6-C5-N12 | 102.5 |
| C5-C6-N7 | 128.6 |
| C5-C6-N10 | 110.6 |
| N7-C6-N10 | 120.8 |
| C6-N7-O8 | 116.2 |
| C6-N7-O9 | 117.5 |

**CS(=O)(=O)c1c2ccccc2c(Cc2ccccc2)c2ncsc12**

| bond | length (Å) |
| --- | --- |
| C1-S2 | 1.767 |
| S2=O3 | 1.436 |
| S2=O4 | 1.432 |
| S2-C5 | 1.769 |
| C5:C6 | 1.426 |
| C6:C7 | 1.424 |
| C7:C8 | 1.369 |
| C8:C9 | 1.411 |
| C9:C10 | 1.367 |
| C10:C11 | 1.422 |
| C11:C12 | 1.419 |
| C12-C13 | 1.506 |
| C13-C14 | 1.513 |
| C14:C15 | 1.395 |
| C15:C16 | 1.389 |
| C16:C17 | 1.392 |
| C17:C18 | 1.389 |
| C18:C19 | 1.392 |
| C12:C20 | 1.382 |
| C20:N21 | 1.390 |
| N21:C22 | 1.289 |
| C22:S23 | 1.737 |
| S23:C24 | 1.739 |
| C24:C5 | 1.383 |
| C11:C6 | 1.431 |
| C19:C14 | 1.393 |
| C24:C20 | 1.426 |

| angle | value (degrees) |
| --- | --- |
| C1-S2-O3 | 107.3 |
| C1-S2-O4 | 108.2 |
| C1-S2-C5 | 103.4 |
| O3-S2-O4 | 119.4 |
| O3-S2-C5 | 107.2 |
| O4-S2-C5 | 110.2 |
| S2-C5-C6 | 121.7 |
| S2-C5-C24 | 118.9 |
| C6-C5-C24 | 119.4 |
| C5-C6-C7 | 122.7 |
| C5-C6-C11 | 119.1 |
| C7-C6-C11 | 118.2 |
| C6-C7-C8 | 121.1 |
| C7-C8-C9 | 120.7 |